# Bond dissociation enthalpy by substituent, calculated (gas phase, 298.15 K, machine-learned potential, ±2 kJ/mol)

| substituent | molecule | product | bond dissociation enthalpy (kJ/mol) |
| --- | --- | --- | --- |
| vinyl | C=CCC(=O)Nc1cccc(OC)c1 | C=C[CH]C(=O)Nc1cccc(OC)c1 + [H] | 357 |
| phenyl | COc1cccc(NC(=O)Cc2ccccc2)c1 | COc1cccc(NC(=O)[CH]c2ccccc2)c1 + [H] | 374 |
| bromo | COc1cccc(NC(=O)CBr)c1 | COc1cccc(NC(=O)[CH]Br)c1 + [H] | 393 |
| methylthio | COc1cccc(NC(=O)CSC)c1 | COc1cccc(NC(=O)[CH]SC)c1 + [H] | 374 |
| cyano | COc1cccc(NC(=O)CC#N)c1 | COc1cccc(NC(=O)[CH]C#N)c1 + [H] | 381 |

| substituent | molecule | product | bond dissociation enthalpy (kJ/mol) |
| --- | --- | --- | --- |
| cyclopropyl | CC(C)(C)C1CCN(C2CC2)C(=O)C1 | CC(C)(C)C1C[CH]N(C2CC2)C(=O)C1 + [H] | 383 |
| methoxycarbonyl | COC(=O)N1CCC(C(C)(C)C)CC1=O | COC(=O)N1[CH]CC(C(C)(C)C)CC1=O + [H] | 396 |
| chloro | CC(C)(C)C1CCN(Cl)C(=O)C1 | CC(C)(C)C1C[CH]N(Cl)C(=O)C1 + [H] | 390 |
| formyl | CC(C)(C)C1CCN(C=O)C(=O)C1 | CC(C)(C)C1C[CH]N(C=O)C(=O)C1 + [H] | 392 |
| hydroxymethyl | CC(C)(C)C1CCN(CO)C(=O)C1 | CC(C)(C)C1C[CH]N(CO)C(=O)C1 + [H] | 383 |

| substituent | molecule | product | bond dissociation enthalpy (kJ/mol) |
| --- | --- | --- | --- |
| methoxycarbonyl | COC(=O)CCC(C)C(F)(F)F | COC(=O)[CH]CC(C)C(F)(F)F + [H] | 394 |
| carboxy | CC(CCC(=O)O)C(F)(F)F | CC(C[CH]C(=O)O)C(F)(F)F + [H] | 395 |
| dimethylamino | CC(CCN(C)C)C(F)(F)F | CC(C[CH]N(C)C)C(F)(F)F + [H] | 386 |
| ethynyl | C#CCCC(C)C(F)(F)F | C#C[CH]CC(C)C(F)(F)F + [H] | 372 |
| bromo | CC(CCBr)C(F)(F)F | CC(C[CH]Br)C(F)(F)F + [H] | 413 |